One bond to hydrogen stretched or pressed, calculated positions (Å) and forces (kJ/mol/Å, ±0.9). Atoms in the order of the SMILES, hydrogens last

molecule	bond	relaxed length (Å)	length (Å)	force on H, away from its neighbour (kJ/mol/Å)	energy above the relaxed shape (kJ/mol)
N[C@](O)(CCCl)c1ccc(Cl)cc1	C12–H23	1.080	1.188	-272.7	16.4
C=C/C=C\C(=O)[S@](C)=O	C8–H17	1.087	1.305	-392.8	52.3
C=C[C@H]1O[C@@H]1CF	C1–H9	1.081	0.951	645.3	36.8

## N[C@](O)(CCCl)c1ccc(Cl)cc1

atom x y z Fx Fy Fz
N1 1.460 -0.273 1.975 -0.5 -1.7 0.9
C2 1.193 -0.346 0.559 2.1 1.5 1.1
O3 1.780 -1.535 0.046 0.0 -0.7 0.1
C4 1.829 0.895 -0.090 -1.0 2.7 0.4
C5 1.430 1.194 -1.519 1.3 -0.1 2.4
Cl6 2.021 -0.030 -2.696 0.5 -1.7 -1.3
C7 -0.314 -0.340 0.353 -4.1 -0.9 -0.7
C8 -0.936 -1.254 -0.491 -1.0 0.8 -1.2
C9 -2.310 -1.200 -0.712 3.1 -0.1 0.6
C10 -3.059 -0.220 -0.081 -11.1 7.0 3.8
Cl11 -4.768 -0.140 -0.355 1.0 -1.1 -0.4
C12 -2.462 0.700 0.773 -139.4 175.9 115.9
C13 -1.092 0.633 0.985 -1.4 8.9 6.5
H14 1.030 -1.068 2.432 1.3 1.1 -0.8
H15 2.460 -0.355 2.121 -1.5 0.0 -0.5
H16 1.924 -1.432 -0.901 0.0 -0.1 -0.2
H17 2.914 0.805 -0.011 0.2 -0.1 0.2
H18 1.523 1.759 0.504 0.6 -1.5 -1.1
H19 1.858 2.137 -1.845 0.0 0.5 -0.5
H20 0.351 1.224 -1.637 -1.4 0.4 -0.3
H21 -0.349 -2.022 -0.970 0.6 -0.9 -0.4
H22 -2.793 -1.912 -1.364 -0.2 1.1 0.6
H23 -3.126 1.524 1.313 151.3 -189.7 -124.5
H24 -0.619 1.333 1.660 -0.4 -1.0 -0.7

## C=C/C=C\C(=O)[S@](C)=O

atom x y z Fx Fy Fz
C1 3.374 -1.292 0.064 1.0 -3.4 2.4
C2 2.130 -0.843 0.287 1.4 1.5 -2.4
C3 1.591 0.251 -0.493 -4.5 0.4 2.6
C4 0.368 0.816 -0.378 4.0 -0.1 -1.2
C5 -0.650 0.398 0.582 -1.3 -4.5 2.4
O6 -0.610 -0.483 1.408 5.4 1.9 -0.4
S7 -2.200 1.429 0.520 0.1 -8.6 14.0
C8 -3.227 0.025 0.052 39.1 -245.3 236.6
O9 -2.126 2.342 -0.646 -1.9 -3.9 -3.6
H10 4.001 -0.849 -0.698 -0.3 0.1 -0.5
H11 3.789 -2.108 0.638 -1.0 2.4 -1.3
H12 1.507 -1.286 1.049 -0.6 -0.3 1.0
H13 2.252 0.657 -1.251 0.6 0.7 -1.2
H14 0.080 1.633 -1.025 0.1 -0.2 0.3
H15 -2.919 -0.316 -0.935 2.8 -12.3 8.9
H16 -4.253 0.382 0.026 -1.8 -10.8 11.7
H17 -3.083 -0.910 0.951 -43.2 282.6 -269.4

## C=C[C@H]1O[C@@H]1CF

atom x y z Fx Fy Fz
C1 -1.592 1.306 1.418 -519.0 -180.3 -291.5
C2 -1.525 0.720 0.225 -12.2 -6.5 -8.8
C3 -0.252 0.438 -0.472 -4.8 2.7 0.3
O4 0.948 0.833 0.199 1.2 0.6 2.2
C5 0.695 -0.561 0.034 2.1 -2.5 -1.1
C6 1.652 -1.248 -0.889 -1.6 -0.7 2.3
F7 1.108 -2.458 -1.291 0.7 0.8 0.6
H8 -2.543 1.484 1.898 -3.4 -3.9 -6.7
H9 -0.801 1.584 1.867 535.6 189.8 305.9
H10 -2.425 0.416 -0.295 1.6 -0.8 -1.5
H11 -0.238 0.625 -1.541 0.3 0.1 0.0
H12 0.436 -1.086 0.947 -0.5 0.0 0.2
H13 2.598 -1.455 -0.390 -0.4 -0.2 -0.2
H14 1.830 -0.634 -1.770 0.4 0.9 -1.7